Enthalpies of homolysis, calculated (gas phase, 298.15 K, some bonds left out, ±0.5 kcal/mol)

**C=CC(N)C(=O)OCBr**

bond: radicals formed; enthalpy of homolysis (kcal/mol)
C-Br: [CH2]OC(=O)C(N)C=C + [Br]; 67.8
C-N: C=C[CH]C(=O)OCBr + [NH2]; 67.9
C-H: C=C[C](N)C(=O)OCBr + [H]; 68.4
C-C: C=C[CH]N + O=[C]OCBr; 71.1
C-C: [CH]=C + N[CH]C(=O)OCBr; 78.7
C-O: C=CC(N)[C]=O + [O]CBr; 94.8
C-H: C=CC(N)C(=O)O[CH]Br + [H]; 98.7
N-H: C=CC([NH])C(=O)OCBr + [H]; 101.4
C-H: C=[C]C(N)C(=O)OCBr + [H]; 109.9
C-H: [CH]=CC(N)C(=O)OCBr + [H]; 111.6

**C=CC(N)C(=O)OCC**

C-N: C=C[CH]C(=O)OCC + [NH2]; 69.2
C-C: C=C[CH]N + CCO[C]=O; 70.6
C-H: C=C[C](N)C(=O)OCC + [H]; 71.0
C-C: [CH]=C + CCOC(=O)[CH]N; 81.0
C-C: [CH2]OC(=O)C(N)C=C + [CH3]; 91.1
C-H: C=CC(N)C(=O)O[CH]C + [H]; 98.0
C-O: C=CC(N)[C]=O + CC[O]; 99.6
N-H: C=CC([NH])C(=O)OCC + [H]; 102.0
C-H: [CH2]COC(=O)C(N)C=C + [H]; 102.8
C-H: C=[C]C(N)C(=O)OCC + [H]; 109.8
C-H: [CH]=CC(N)C(=O)OCC + [H]; 111.8

**C=CC(N)C(=O)OCC(=O)O**

C-N: C=C[CH]C(=O)OCC(=O)O + [NH2]; 69.3
C-H: C=C[C](N)C(=O)OCC(=O)O + [H]; 70.0
C-C: C=C[CH]N + O=[C]OCC(=O)O; 72.8
C-C: [CH]=C + N[CH]C(=O)OCC(=O)O; 80.6
C-C: [CH2]OC(=O)C(N)C=C + O=[C]O; 90.7
C-H: C=CC(N)C(=O)O[CH]C(=O)O + [H]; 94.6
C-O: C=CC(N)[C]=O + [O]CC(=O)O; 100.5
N-H: C=CC([NH])C(=O)OCC(=O)O + [H]; 102.4
C-O: C=CC(N)C(=O)OC[C]=O + [OH]; 109.5
C-H: C=[C]C(N)C(=O)OCC(=O)O + [H]; 110.4
O-H: C=CC(N)C(=O)OCC([O])=O + [H]; 111.6
C-H: [CH]=CC(N)C(=O)OCC(=O)O + [H]; 112.1

**C=CC(N)C(=O)OCC(=O)OC**

C-N: C=C[CH]C(=O)OCC(=O)OC + [NH2]; 67.9
C-H: C=C[C](N)C(=O)OCC(=O)OC + [H]; 71.3
C-C: C=C[CH]N + COC(=O)CO[C]=O; 72.7
C-C: [CH]=C + COC(=O)COC(=O)[CH]N; 80.8
C-O: C=CC(N)C(=O)OCC([O])=O + [CH3]; 90.0
C-C: [CH2]OC(=O)C(N)C=C + CO[C]=O; 91.9
C-H: C=CC(N)C(=O)O[CH]C(=O)OC + [H]; 95.0
C-H: [CH2]OC(=O)COC(=O)C(N)C=C + [H]; 100.0
C-O: C=CC(N)C(=O)OC[C]=O + C[O]; 100.8
C-O: C=CC(N)[C]=O + COC(=O)C[O]; 101.3
N-H: C=CC([NH])C(=O)OCC(=O)OC + [H]; 102.3
C-H: C=[C]C(N)C(=O)OCC(=O)OC + [H]; 110.3
C-H: [CH]=CC(N)C(=O)OCC(=O)OC + [H]; 112.1

**C=CC(N)C(=O)OCC(N)=O**

C-N: C=C[CH]C(=O)OCC(N)=O + [NH2]; 67.5
C-H: C=C[C](N)C(=O)OCC(N)=O + [H]; 69.6
C-C: C=C[CH]N + NC(=O)CO[C]=O; 71.2
C-C: [CH]=C + N[CH]C(=O)OCC(N)=O; 79.8
C-C: [CH2]OC(=O)C(N)C=C + N[C]=O; 86.3
C-H: C=CC(N)C(=O)O[CH]C(N)=O + [H]; 93.9
C-O: C=CC(N)[C]=O + NC(=O)C[O]; 97.0
C-N: C=CC(N)C(=O)OC[C]=O + [NH2]; 99.8
N-H: C=CC([NH])C(=O)OCC(N)=O + [H]; 101.5
C-H: C=[C]C(N)C(=O)OCC(N)=O + [H]; 109.4
C-H: [CH]=CC(N)C(=O)OCC(N)=O + [H]; 111.5
N-H: C=CC(N)C(=O)OCC([NH])=O + [H]; 112.8

**C=CC(N)C(=O)OCCN**

C-N: C=C[CH]C(=O)OCCN + [NH2]; 67.7
C-H: C=C[C](N)C(=O)OCCN + [H]; 70.1
C-C: C=C[CH]N + NCCO[C]=O; 70.6
C-C: [CH]=C + N[CH]C(=O)OCCN; 81.0
C-C: [CH2]OC(=O)C(N)C=C + [CH2]N; 83.8
C-N: [CH2]COC(=O)C(N)C=C + [NH2]; 87.0
C-H: C=CC(N)C(=O)OC[CH]N + [H]; 90.1
C-H: C=CC(N)C(=O)O[CH]CN + [H]; 98.9
C-O: C=CC(N)[C]=O + NCC[O]; 99.3
N-H: C=CC(N)C(=O)OCC[NH] + [H]; 100.8
N-H: C=CC([NH])C(=O)OCCN + [H]; 102.6
C-H: C=[C]C(N)C(=O)OCCN + [H]; 110.1
C-H: [CH]=CC(N)C(=O)OCCN + [H]; 111.8

**C=CC(N)C(=O)OCCO**

C-N: C=C[CH]C(=O)OCCO + [NH2]; 67.5
C-H: C=C[C](N)C(=O)OCCO + [H]; 69.3
C-C: C=C[CH]N + O=[C]OCCO; 70.9
C-C: [CH]=C + N[CH]C(=O)OCCO; 80.5
C-C: [CH2]OC(=O)C(N)C=C + [CH2]O; 87.9
C-H: C=CC(N)C(=O)OC[CH]O + [H]; 92.5
C-O: [CH2]COC(=O)C(N)C=C + [OH]; 95.4
C-O: C=CC(N)[C]=O + [O]CCO; 99.1
C-H: C=CC(N)C(=O)O[CH]CO + [H]; 99.6
N-H: C=CC([NH])C(=O)OCCO + [H]; 103.3
O-H: C=CC(N)C(=O)OCC[O] + [H]; 106.4
C-H: C=[C]C(N)C(=O)OCCO + [H]; 109.7
C-H: [CH]=CC(N)C(=O)OCCO + [H]; 112.0

**C=CC(N)C(=O)OCCl**

C-N: C=C[CH]C(=O)OCCl + [NH2]; 68.9
C-H: C=C[C](N)C(=O)OCCl + [H]; 69.3
C-C: C=C[CH]N + O=[C]OCCl; 71.7
C-C: [CH]=C + N[CH]C(=O)OCCl; 81.1
C-Cl: [CH2]OC(=O)C(N)C=C + [Cl]; 83.1
C-O: C=CC(N)[C]=O + [O]CCl; 95.6
C-H: C=CC(N)C(=O)O[CH]Cl + [H]; 98.6
N-H: C=CC([NH])C(=O)OCCl + [H]; 102.2
C-H: C=[C]C(N)C(=O)OCCl + [H]; 110.3
C-H: [CH]=CC(N)C(=O)OCCl + [H]; 112.1